# Reaction enthalpies from bond strengths, calculated (isolated molecules, 298.15 K, bond dissociation enthalpies in kJ/mol, from a machine-learned potential, ±2 kJ/mol)

CC(=O)c1cccc(OCCl)c1 + hydrogen fluoride, F -> fluoromethane, CF + O=Cc1cccc(OCCl)c1
Broken: C-C in CC(=O)c1cccc(OCCl)c1 357.1, F-H in hydrogen fluoride, F 570.3
Formed: C-F in fluoromethane, CF 461.5, C-H in O=Cc1cccc(OCCl)c1 381.9
ΔH = 927.4 - 843.4 = 84.0 kJ/mol